Geometry and vibrations, computed (gas phase, Å, at the energy minimum)

C=C/C=C(\N)C(=O)NC(C)=O, C7H10N2O2:

Vibrational wavenumbers, cm⁻¹: 44, 70, 91, 103, 134, 173, 195, 221, 290, 336, 397, 399, 430, 449, 508, 565, 582, 649, 680, 688, 752, 776, 834, 860, 922, 930, 987, 1013, 1045, 1067, 1102, 1189, 1201, 1292, 1306, 1329, 1404, 1418, 1461, 1470, 1482, 1520, 1640, 1644, 1687, 1750, 1782, 3070, 3148, 3150, 3162, 3180, 3190, 3248, 3554, 3617, 3672
Zero-point energy: 4.579 eV
Entropy at 298.15 K (vibrations below 60 cm^-1 counted as 60): 450.3 J/(mol K)
Rotational constants (GHz): 1.944, 0.579, 0.455

21
C=C/C=C(\N)C(=O)NC(C)=O
C -1.219 -1.454 2.290
H -2.306 1.553 0.004
H 2.748 1.812 -3.302
H -1.274 -2.774 3.939
H -2.643 0.699 1.413
H 0.958 -0.957 -0.848
C 1.871 1.719 -2.671
N 0.878 -0.007 -1.172
N -2.239 0.673 0.494
H -2.271 -1.212 2.382
H 0.963 1.892 -3.243
H 0.548 -1.155 1.084
C -0.477 -0.839 1.211
C -0.181 0.740 -0.708
C 1.867 0.334 -2.103
O 2.681 -0.513 -2.394
C -0.973 0.127 0.403
H 0.362 -2.602 3.097
H 1.882 2.461 -1.876
C -0.681 -2.324 3.158
O -0.493 1.826 -1.159

C[Si](C)(C)[C@@H]1CCCC[C@@H]1/N=C/[C@H]1CCc2n[nH]nc2C1, C16H28N4Si:

Vibrational wavenumbers, cm⁻¹: 27, 29, 39, 55, 77, 99, 108, 119, 135, 150, 160, 164, 173, 194, 197, 204, 220, 237, 270, 278, 298, 311, 316, 334, 355, 386, 416, 456, 481, 500, 506, 559, 602, 629, 660, 674, 683, 696, 699, 709, 712, 719, 761, 774, 779, 822, 830, 846, 857, 859, 873, 896, 899, 916, 927, 933, 964, 974, 999, 1013, 1025, 1054, 1058, 1079, 1092, 1100, 1118, 1138, 1161, 1174, 1179, 1184, 1205, 1219, 1226, 1238, 1265, 1278, 1282, 1284, 1287, 1292, 1302, 1308, 1328, 1342, 1344, 1352, 1367, 1369, 1382, 1389, 1390, 1394, 1410, 1417, 1456, 1460, 1461, 1465, 1468, 1471, 1477, 1482, 1482, 1486, 1489, 1492, 1499, 1503, 1555, 1571, 1720, 2953, 2970, 2973, 2992, 3011, 3022, 3023, 3023, 3025, 3026, 3028, 3037, 3037, 3058, 3066, 3068, 3074, 3078, 3086, 3095, 3103, 3104, 3105, 3106, 3107, 3108, 3119, 3687
Zero-point energy: 11.606 eV
Entropy at 298.15 K (vibrations below 60 cm^-1 counted as 60): 649.9 J/(mol K)
Rotational constants (GHz): 0.457, 0.153, 0.137

49
C[Si](C)(C)[C@@H]1CCCC[C@@H]1/N=C/[C@H]1CCc2n[nH]nc2C1
C 3.451 -0.853 -1.764
H -2.040 -1.330 -2.355
H 1.575 -1.175 -0.800
H -3.357 0.382 0.980
H 4.376 2.151 -1.455
C -2.427 -0.256 3.754
H -3.267 0.438 3.826
C -3.515 -1.682 -0.833
H -2.972 -2.063 1.222
H -1.868 -0.199 4.689
N -0.533 0.318 -0.850
C -2.580 -1.517 0.360
C 4.187 1.363 -0.724
H -1.612 -1.960 0.115
C 0.354 1.209 -1.008
H -3.685 -0.996 -2.878
H -1.860 1.833 -0.231
C 4.451 0.031 -1.339
C 2.722 1.412 -0.279
C -0.744 1.928 2.462
H 2.003 1.444 -2.292
H 0.732 -0.857 3.199
H 0.780 -0.819 1.431
C -2.995 -0.906 -2.038
H -3.625 -2.738 -1.083
N 5.322 -1.669 -2.150
H 2.451 2.434 -0.011
N 4.030 -1.936 -2.282
H -0.275 2.079 3.437
H -2.404 1.118 -2.543
N 5.642 -0.509 -1.595
C 1.988 -0.603 -1.632
H -2.834 -1.265 3.674
Si -1.334 0.158 2.292
H -0.007 2.182 1.698
H 2.587 0.798 0.616
C -2.373 -0.039 0.727
H -3.770 1.008 -1.437
C 1.773 0.889 -1.373
H 1.450 -0.922 -2.523
C 0.137 -0.996 2.294
H 4.855 1.539 0.118
H -0.181 -2.039 2.263
H 0.126 2.275 -0.864
H -1.571 2.635 2.380
H -4.510 -1.311 -0.566
C -2.801 0.566 -1.688
H 6.025 -2.314 -2.460
C -1.874 0.763 -0.486

CNc1c(C#C[C@@H]2CCCN2)ccc2[nH]cnc12, C14H16N4:

Vibrational wavenumbers, cm⁻¹: 7, 32, 40, 54, 68, 92, 130, 137, 196, 225, 229, 258, 271, 317, 352, 420, 451, 455, 465, 507, 529, 556, 589, 607, 650, 656, 671, 678, 706, 765, 778, 790, 791, 854, 859, 877, 920, 935, 943, 943, 956, 979, 1036, 1039, 1085, 1106, 1113, 1134, 1136, 1155, 1175, 1205, 1216, 1221, 1242, 1267, 1288, 1290, 1304, 1306, 1332, 1346, 1358, 1367, 1375, 1427, 1445, 1466, 1469, 1490, 1493, 1504, 1508, 1523, 1531, 1539, 1571, 1640, 1661, 2264, 3004, 3025, 3071, 3075, 3084, 3096, 3114, 3120, 3139, 3160, 3193, 3212, 3252, 3531, 3589, 3680
Zero-point energy: 7.731 eV
Entropy at 298.15 K (vibrations below 60 cm^-1 counted as 60): 543.1 J/(mol K)
Rotational constants (GHz): 0.993, 0.196, 0.173

34
CNc1c(C#C[C@@H]2CCCN2)ccc2[nH]cnc12
H -0.003 5.084 -0.831
H -3.396 -2.590 -0.131
H -1.231 3.910 -0.342
C 0.265 -1.533 0.989
C -0.346 4.059 -0.956
H 1.382 3.518 0.268
H 3.210 -1.156 2.512
C -0.240 -2.824 1.248
H 0.363 1.865 -2.983
C -2.402 -2.301 0.174
C -1.537 -3.169 0.841
H -1.496 3.176 -2.594
H 1.077 3.256 -3.814
C -1.901 -1.040 -0.077
C 0.289 1.782 -0.195
C -0.515 -4.859 1.829
H -0.378 -5.852 2.222
N -1.687 -4.481 1.232
H 2.571 -2.762 2.132
H 2.300 2.388 -1.763
H 1.666 -0.141 1.196
C -0.145 0.670 0.023
H 1.756 -1.760 3.328
N 1.602 3.121 -1.782
N 0.376 -3.910 1.863
C 0.644 2.917 -2.875
C 0.796 3.117 -0.559
H -0.664 4.661 -3.026
H -2.511 -0.309 -0.588
C -0.604 -0.649 0.315
H -2.497 -5.055 1.094
N 1.534 -1.133 1.312
C 2.304 -1.741 2.383
C -0.581 3.745 -2.447